Computed vibrations (isolated molecules, harmonic)

**O=[N+]([O-])NC/C=C\CC(F)(F)F, C5H7F3N2O2**

Frequencies (harmonic, cm-1): 20, 48, 60, 75, 96, 172, 215, 294, 332, 389, 409, 486, 528, 544, 572, 591, 605, 664, 756, 771, 798, 864, 915, 949, 968, 1009, 1036, 1090, 1107, 1172, 1188, 1263, 1288, 1307, 1315, 1352, 1382, 1389, 1440, 1448, 1481, 1507, 1662, 1718, 3086, 3090, 3146, 3153, 3167, 3184, 3573
Zero-point energy: 3.699 eV
Entropy at 298.15 K (vibrations below 60 cm^-1 counted as 60): 452.4 J/(mol K)
Rotational constants (GHz): 2.093, 0.423, 0.404

**O=[N+]([O-])NC/C=C/CF, C4H7FN2O2**

Frequencies (harmonic, cm-1): 54, 72, 77, 180, 185, 221, 258, 334, 517, 593, 610, 685, 718, 782, 795, 898, 951, 997, 1013, 1050, 1067, 1133, 1154, 1276, 1294, 1301, 1328, 1363, 1397, 1426, 1450, 1477, 1511, 1663, 1741, 3049, 3070, 3093, 3123, 3151, 3180, 3580
Zero-point energy: 3.336 eV
Entropy at 298.15 K (vibrations below 60 cm^-1 counted as 60): 399.9 J/(mol K)
Rotational constants (GHz): 3.310, 0.795, 0.729

**O=[N+]([O-])NC/C=C\Cc1ccccc1, C10H12N2O2**

Frequencies (harmonic, cm-1): 32, 43, 51, 75, 91, 148, 181, 231, 307, 345, 356, 410, 475, 485, 531, 585, 605, 628, 674, 713, 744, 751, 769, 804, 838, 864, 891, 926, 946, 968, 991, 1003, 1009, 1016, 1021, 1050, 1084, 1102, 1136, 1174, 1201, 1212, 1229, 1256, 1305, 1321, 1344, 1358, 1367, 1383, 1428, 1445, 1484, 1487, 1493, 1532, 1630, 1650, 1651, 1696, 3037, 3080, 3090, 3144, 3163, 3169, 3179, 3192, 3192, 3201, 3212, 3538
Zero-point energy: 5.748 eV
Entropy at 298.15 K (vibrations below 60 cm^-1 counted as 60): 471.3 J/(mol K)
Rotational constants (GHz): 0.964, 0.585, 0.443